**Interaction energies (calculated, isolated molecules, molecules kept rigid in the shapes that they have in contact, zero with the same shapes far apart, machine-learned potential, ±0.1 kcal/mol)**

C=NC(=O)CO and OC=O, O···H

distance (Å)	interaction energy (kcal/mol)
1.35	-5.6
1.55	-13.5
1.75	-15.2
1.95	-14.3
2.15	-12.4
2.45	-9.3
2.75	-6.7
3.25	-3.9
3.75	-2.3
4.75	-0.9
5.75	-0.4
7.75	-0.2

C[C@@](N)(O)F and fluoromethane (CF), H···F

distance (Å)	interaction energy (kcal/mol)
1.57	-2.9
1.77	-6.1
1.97	-6.8
2.17	-6.5
2.37	-5.7
2.67	-4.5
2.97	-3.4
3.47	-2.2
3.97	-1.4
4.97	-0.7
5.97	-0.4
7.97	-0.1

furan (c1ccoc1) and fluoroform (FC(F)F), C···C

distance (Å)	interaction energy (kcal/mol)
3.14	-1.5
3.34	-3.0
3.54	-3.3
3.74	-3.1
3.94	-2.7
4.24	-2.1
4.54	-1.6
5.04	-1.0
5.54	-0.7
6.54	-0.3
7.54	-0.2
9.54	-0.1

CC#C[C@@H](C)Br and toluene (Cc1ccccc1), Br···C

distance (Å)	interaction energy (kcal/mol)
3.56	-2.8
3.76	-4.9
3.96	-5.4
4.16	-5.1
4.36	-4.5
4.66	-3.5
4.96	-2.6
5.46	-1.6
5.96	-1.0
6.96	-0.4
7.96	-0.2
9.96	-0.1

Cl[C@@H]1CCO1 and benzonitrile (N#Cc1ccccc1), C···N

distance (Å)	interaction energy (kcal/mol)
2.91	-4.4
3.11	-6.3
3.31	-6.7
3.51	-6.5
3.71	-5.9
4.01	-4.8
4.31	-3.8
4.81	-2.6
5.31	-1.7
6.31	-0.9
7.31	-0.5
9.31	-0.2

CC(C)CC=S and hydrogen fluoride (F), S···H

distance (Å)	interaction energy (kcal/mol)
1.80	-3.4
2.00	-7.2
2.20	-8.1
2.40	-7.6
2.60	-6.7
2.90	-5.1
3.20	-3.7
3.70	-2.2
4.20	-1.3
5.20	-0.5
6.20	-0.2
8.20	-0.1